# Enthalpies of isomers of C8H14FN (computed, isolated molecules, 298.15 K, from a machine-learned potential, ±0.02 eV)

isomer: relative enthalpy (eV)
CC(C)(C)[C@@H](F)CCC#N: 0.000
F[C@@H]1CCC[C@@H](C2CC2)N1: 0.619
FC1CCN(C2CC2)CC1: 1.101
FN1CCC(C2CC2)CC1: 2.676